## Bond dissociation enthalpies (calculated, gas phase, 298.15 K, from a machine-learned potential, ±0.5 kcal/mol)

### FC(F)COCS

| bond | radicals formed | bond dissociation enthalpy (kcal/mol) |
| --- | --- | --- |
| C-F | fluorine atom ([F]) + F[CH]COCS | 120.2 |
| C-C | F[CH]F + [CH2]OCS | 91.2 |
| C-O | [CH2]C(F)F + [O]CS | 85.7 |
| C-O | [O]CC(F)F + [CH2]S | 80.9 |
| C-S | [CH2]OCC(F)F + sulfanyl radical ([SH]) | 73.0 |
| C-H | F[C](F)COCS + hydrogen atom ([H]) | 102.0 |
| C-H | FC(F)[CH]OCS + hydrogen atom ([H]) | 97.2 |
| C-H | FC(F)CO[CH]S + hydrogen atom ([H]) | 94.9 |
| S-H | FC(F)COC[S] + hydrogen atom ([H]) | 87.4 |

### COC1CCC(C(C)C)SC1Cc1ccccc1

| bond | radicals formed | bond dissociation enthalpy (kcal/mol) |
| --- | --- | --- |
| C-O | methyl radical ([CH3]) + CC(C)C1CCC([O])C(Cc2ccccc2)S1 | 82.8 |
| C-O | methoxy radical (C[O]) + CC(C)C1CC[CH]C(Cc2ccccc2)S1 | 85.5 |
| C-C | COC1CC[CH]SC1Cc1ccccc1 + isopropyl radical (C[CH]C) | 81.0 |
| C-C | C[CH]C1CCC(OC)C(Cc2ccccc2)S1 + methyl radical ([CH3]) | 86.3 |
| C-C | COC1[CH]SC(C(C)C)CC1 + benzyl radical ([CH2]c1ccccc1) | 71.2 |
| C-C | [CH2]C1SC(C(C)C)CCC1OC + phenyl radical ([c]1ccccc1) | 102.7 |
| C-H | [CH2]OC1CCC(C(C)C)SC1Cc1ccccc1 + hydrogen atom ([H]) | 95.4 |
| C-H | CO[C]1CCC(C(C)C)SC1Cc1ccccc1 + hydrogen atom ([H]) | 95.4 |
| C-H | COC1[CH]CC(C(C)C)SC1Cc1ccccc1 + hydrogen atom ([H]) | 99.2 |
| C-H | COC1C[CH]C(C(C)C)SC1Cc1ccccc1 + hydrogen atom ([H]) | 97.4 |
| C-H | COC1CC[C](C(C)C)SC1Cc1ccccc1 + hydrogen atom ([H]) | 92.0 |
| C-H | COC1CCC([C](C)C)SC1Cc1ccccc1 + hydrogen atom ([H]) | 95.6 |
| C-H | [CH2]C(C)C1CCC(OC)C(Cc2ccccc2)S1 + hydrogen atom ([H]) | 101.3 |
| C-H | COC1CCC(C(C)C)S[C]1Cc1ccccc1 + hydrogen atom ([H]) | 92.2 |
| C-H | COC1CCC(C(C)C)SC1[CH]c1ccccc1 + hydrogen atom ([H]) | 89.3 |
| C-H | COC1CCC(C(C)C)SC1Cc1[c]cccc1 + hydrogen atom ([H]) | 112.5 |
| C-H | COC1CCC(C(C)C)SC1Cc1c[c]ccc1 + hydrogen atom ([H]) | 112.1 |
| C-H | COC1CCC(C(C)C)SC1Cc1cc[c]cc1 + hydrogen atom ([H]) | 112.7 |

### CC(=O)OC(C)(C)CS(C)(=O)=O

| bond | radicals formed | bond dissociation enthalpy (kcal/mol) |
| --- | --- | --- |
| C-C | methyl radical ([CH3]) + CC(C)(CS(C)(=O)=O)O[C]=O | 93.6 |
| C-O | acetyl radical (C[C]=O) + CC(C)([O])CS(C)(=O)=O | 99.0 |
| C-O | CC([O])=O + C[C](C)CS(C)(=O)=O | 85.2 |
| C-C | C[C](CS(C)(=O)=O)OC(C)=O + methyl radical ([CH3]) | 86.0 |
| C-C | C[C](C)OC(C)=O + [CH2]S(C)(=O)=O | 90.4 |
| C-S | [CH2]C(C)(C)OC(C)=O + C[S](=O)=O | 71.5 |
| C-S | CC(=O)OC(C)(C)C[S](=O)=O + methyl radical ([CH3]) | 71.4 |
| C-H | [CH2]C(=O)OC(C)(C)CS(C)(=O)=O + hydrogen atom ([H]) | 99.1 |
| C-H | [CH2]C(C)(CS(C)(=O)=O)OC(C)=O + hydrogen atom ([H]) | 102.9 |
| C-H | CC(=O)OC(C)(C)[CH]S(C)(=O)=O + hydrogen atom ([H]) | 99.4 |
| C-H | [CH2]S(=O)(=O)CC(C)(C)OC(C)=O + hydrogen atom ([H]) | 104.7 |